Enthalpies of homolysis (computed, isolated molecules, 298.15 K, ±0.5 kcal/mol)

c1cc2cocc2cn1

bond	radicals formed	enthalpy of homolysis (kcal/mol)
C-H	[c]1occ2cnccc12 + [H]	120.5
C-H	[c]1occ2ccncc12 + [H]	120.2
C-H	[c]1cncc2cocc12 + [H]	113.5
C-H	[c]1cc2cocc2cn1 + [H]	109.8
C-H	[c]1nccc2cocc12 + [H]	104.8

N=CC=COc1ccccc1

bond	radicals formed	enthalpy of homolysis (kcal/mol)
C-H	N=C[C]=COc1ccccc1 + [H]	113.8
C-H	N=CC=COc1cc[c]cc1 + [H]	113.6
C-H	N=CC=COc1[c]cccc1 + [H]	112.9
C-H	N=CC=COc1c[c]ccc1 + [H]	112.8
C-H	N=CC=[C]Oc1ccccc1 + [H]	109.0
C-C	[CH]=N + [CH]=COc1ccccc1	106.7
C-H	N=[C]C=COc1ccccc1 + [H]	95.9
N-H	[N]=CC=COc1ccccc1 + [H]	91.2
C-O	[CH]=CC=N + [O]c1ccccc1	80.7
C-O	N=CC=C[O] + [c]1ccccc1	75.4

CN(C)C1OCCC1N

bond	radicals formed	enthalpy of homolysis (kcal/mol)
N-H	CN(C)C1OCCC1[NH] + [H]	100.2
C-H	CN(C)C1OC[CH]C1N + [H]	99.6
C-H	[CH2]N(C)C1OCCC1N + [H]	94.0
C-H	CN(C)C1O[CH]CC1N + [H]	93.4
C-H	CN(C)[C]1OCCC1N + [H]	92.6
C-H	CN(C)C1OCC[C]1N + [H]	89.2
C-N	CN(C)C1[CH]CCO1 + [NH2]	84.8
C-N	[CH3] + C[N]C1OCCC1N	79.7
C-N	C[N]C + NC1[CH]OCC1	79.4